Conformers (calculated, gas phase, atoms numbered as in the SMILES, hydrogens last, ±0.004 eV)

C[C@@H](N)CCCc1ccccc1:

conformer,shape,ΔE (eV)
1,C1-C2-N3-H17 -172°; C1-C2-C4-C5 179°; C2-C4-C5-C6 -177°; C4-C5-C6-C7 64°; C5-C6-C7-C8 73°,0.000
2,C1-C2-N3-H17 -178°; C1-C2-C4-C5 64°; C2-C4-C5-C6 175°; C4-C5-C6-C7 -65°; C5-C6-C7-C8 -73°,0.011
3,C1-C2-N3-H17 63°; C1-C2-C4-C5 175°; C2-C4-C5-C6 -178°; C4-C5-C6-C7 -64°; C5-C6-C7-C8 104°,0.019
4,C1-C2-N3-H17 63°; C1-C2-C4-C5 176°; C2-C4-C5-C6 -179°; C4-C5-C6-C7 63°; C5-C6-C7-C8 -106°,0.023
5,C1-C2-N3-H17 -59°; C1-C2-C4-C5 172°; C2-C4-C5-C6 180°; C4-C5-C6-C7 180°; C5-C6-C7-C8 -91°,0.025

C[C@@H](N)CCS(C)(=O)=O:

conformer,shape,ΔE (eV)
1,C1-C2-N3-H14 -40°; C1-C2-C4-C5 -169°; C2-C4-C5-S6 -60°; C4-C5-S6-C7 -166°,0.000
2,C1-C2-N3-H14 -61°; C1-C2-C4-C5 175°; C2-C4-C5-S6 179°; C4-C5-S6-C7 -177°,0.030

C[C@@H](N)CC[N+](=O)[O-]:

conformer,shape,ΔE (eV)
1,C1-C2-N3-H13 -42°; C1-C2-C4-C5 -174°; C2-C4-C5-N6 -57°; C4-C5-N6-O7 99°,0.000
2,C1-C2-N3-H13 50°; C1-C2-C4-C5 174°; C2-C4-C5-N6 -68°; C4-C5-N6-O7 156°,0.030
3,C1-C2-N3-H13 -58°; C1-C2-C4-C5 -177°; C2-C4-C5-N6 80°; C4-C5-N6-O7 31°,0.043
4,C1-C2-N3-H13 56°; C1-C2-C4-C5 177°; C2-C4-C5-N6 -175°; C4-C5-N6-O7 -87°,0.050
5,C1-C2-N3-H13 -53°; C1-C2-C4-C5 -60°; C2-C4-C5-N6 -175°; C4-C5-N6-O7 -97°,0.068

C[C@@H](O)CCCN:

conformer,shape,ΔE (eV)
1,C1-C2-O3-H12 -177°; C1-C2-C4-C5 168°; C2-C4-C5-C6 72°; C4-C5-C6-N7 -76°; C5-C6-N7-H19 -64°; hydrogen bond O3-H···N7 1.85 Å,0.000
2,C1-C2-O3-H12 -162°; C1-C2-C4-C5 -170°; C2-C4-C5-C6 -50°; C4-C5-C6-N7 85°; C5-C6-N7-H19 -166°; hydrogen bond O3-H···N7 1.98 Å,0.043

C[C@@H](O)CCCc1ccccc1:

conformer,shape,ΔE (eV)
1,C1-C2-O3-H17 -55°; C1-C2-C4-C5 178°; C2-C4-C5-C6 180°; C4-C5-C6-C7 63°; C5-C6-C7-C8 -105°,0.000
2,C1-C2-O3-H17 60°; C1-C2-C4-C5 -178°; C2-C4-C5-C6 -61°; C4-C5-C6-C7 -58°; C5-C6-C7-C8 112°,0.018